A distorted molecule, calculated positions (Å) and forces (kcal/mol/Å, ±0.2). Atoms in the order of the SMILES, hydrogens last

O=C(O)C[C@@H]1C[C@@H]1/C=C/C1CC1

Energy above the relaxed shape: 8.8 kcal/mol

26
positions, forces
O -0.771 2.917 1.646 49.4 5.5 -41.8
C 0.231 2.821 0.915 -55.3 -1.4 40.4
O 0.545 3.712 -0.049 -11.1 2.3 9.8
C 1.194 1.688 0.997 14.7 7.5 11.0
C 0.912 0.710 2.107 -2.7 24.7 23.3
C 1.395 -0.713 1.969 -36.2 28.0 10.6
C -0.110 -0.348 1.910 32.2 -20.0 -1.2
C -0.846 -0.467 0.675 -10.9 -12.9 -47.0
C -0.495 -1.188 -0.416 31.2 -2.2 3.2
C -1.242 -1.231 -1.704 28.9 1.3 11.1
C -0.446 -1.290 -3.004 -20.4 15.3 -16.7
C -1.202 -2.483 -2.531 3.9 6.7 7.1
H -0.145 4.397 -0.003 5.7 -5.4 -1.5
H 1.196 1.225 0.027 1.4 -9.2 -10.0
H 2.188 2.132 1.131 -1.2 -2.5 -2.2
H 0.878 1.170 3.127 7.1 -11.1 -24.8
H 1.739 -1.174 2.857 7.0 -11.3 12.3
H 1.890 -0.947 1.066 8.3 -7.2 -15.9
H -0.698 -0.625 2.751 -3.1 -0.3 17.8
H -1.774 0.096 0.628 -1.6 -0.8 -0.2
H 0.514 -1.738 -0.423 -37.3 15.8 2.6
H -2.118 -0.624 -1.718 -13.9 2.7 -2.4
H 0.619 -1.276 -2.968 12.3 -4.8 7.0
H -0.818 -0.737 -3.883 0.1 -7.8 15.9
H -0.636 -3.306 -2.151 4.3 -7.2 5.4
H -2.119 -2.744 -2.989 -12.7 -5.8 -13.9